Conformers of CC(=O)C/C=C/c1cccc(-c2ccccc2)c1, calculated (isolated molecules, atoms numbered as in the SMILES, hydrogens last, machine-learned potential, ±0.1 kcal/mol)

conformer: shape | ΔE (kcal/mol)
1: C1-C2-C4-C5 -87°; C2-C4-C5-C6 116°; C5-C6-C7-C8 15°; C10-C11-C12-C13 -141° | 0.00
2: C1-C2-C4-C5 87°; C2-C4-C5-C6 -116°; C5-C6-C7-C8 165°; C10-C11-C12-C13 38° | 0.00
3: C1-C2-C4-C5 -87°; C2-C4-C5-C6 115°; C5-C6-C7-C8 -8°; C10-C11-C12-C13 -142° | 0.03
4: C1-C2-C4-C5 -86°; C2-C4-C5-C6 116°; C5-C6-C7-C8 19°; C10-C11-C12-C13 -37° | 0.07
5: C1-C2-C4-C5 168°; C2-C4-C5-C6 -127°; C5-C6-C7-C8 -14°; C10-C11-C12-C13 141° | 0.08